Enthalpies of isomers, computed (gas phase, 298.15 K)

C10H11NOS (±0.02 eV)

| isomer | ΔH relative to the lowest isomer listed (eV) |
| --- | --- |
| CC(=O)NCC=C=Cc1cccs1 | 0.000 |
| CC(=O)NC=C=CCc1cccs1 | 0.122 |
| C[S@@](=O)C=C=Cc1ccc(N)cc1 | 0.917 |
| C[S@@](=O)CC=C=Cc1ccncc1 | 1.175 |

C4H11NO2Si (±0.016 eV)

| isomer | ΔH relative to the lowest isomer listed (eV) |
| --- | --- |
| CC(=O)NCOC[SiH3] | 0.000 |
| N=C(C[SiH3])OCCO | 0.207 |
| COCN(C=O)C[SiH3] | 0.412 |
| N=C(CCO)OC[SiH3] | 0.459 |
| COCOC(=N)C[SiH3] | 0.562 |
| C[Si](C)(C)CON=O | 1.295 |

C11H13NO3 (±0.011 eV)

| isomer | ΔH relative to the lowest isomer listed (eV) |
| --- | --- |
| COC/C(C)=C\c1ccc([N+](=O)[O-])cc1 | 0.000 |
| COC/C(C)=C/c1ccc([N+](=O)[O-])cc1 | 0.011 |

C7H8ClN5O2S (±0.011 eV)

| isomer | ΔH relative to the lowest isomer listed (eV) |
| --- | --- |
| CN[C@@]1(/C(Cl)=N/OC)Oc2cnnnc2S1 | 0.000 |
| CN[C@@]1(/C(Cl)=N\OC)Oc2cnnnc2S1 | 0.188 |